Conformers of CC(=O)COC(=N)CC#N, computed (isolated molecules, atoms numbered as in the SMILES, hydrogens last, ±0.1 kcal/mol):

conformer  shape                                                                  ΔE (kcal/mol)
1          C1-C2-C4-O5 -168°; C2-C4-O5-C6 70°; C4-O5-C6-N7 9°; O5-C6-C8-C9 -175°  0.00
2          C1-C2-C4-O5 -168°; C2-C4-O5-C6 71°; C4-O5-C6-N7 6°; O5-C6-C8-C9 -61°   1.97
3          C1-C2-C4-O5 9°; C2-C4-O5-C6 79°; C4-O5-C6-N7 1°; O5-C6-C8-C9 65°       2.48